**Geometry, computed (isolated molecules, Å, at the energy minimum)**

COC(=O)c1ccc(B(O)O)cc1, C8H9BO4

22
C8H9BO4
C 4.1957 1.3786 0.1798
O 2.9389 0.7112 0.3334
C 1.9556 1.2023 -0.4359
O 2.1100 2.1228 -1.2005
C 0.6661 0.4887 -0.2330
C 0.5264 -0.5406 0.6968
C -0.7054 -1.1609 0.8567
C -1.8162 -0.7781 0.0955
B -3.1888 -1.5038 0.3087
O -4.2999 -1.2781 -0.4529
O -3.2808 -2.4159 1.3132
C -1.6499 0.2555 -0.8338
C -0.4263 0.8881 -0.9998
H 4.5407 1.3023 -0.8476
H 4.8769 0.8719 0.8533
H 4.0996 2.4279 0.4460
H 1.3763 -0.8444 1.2886
H -0.8169 -1.9545 1.5821
H -4.1659 -0.6444 -1.1566
H -4.1553 -2.8080 1.3590
H -2.4835 0.5898 -1.4404
H -0.2973 1.6895 -1.7126

Rotational constants (GHz): 2.609, 0.342, 0.303

COC(=O)c1ccc(CCO)cc1, C10H12O3

25
C10H12O3
C -1.8863 -0.5534 -4.3637
O -1.0582 -0.4658 -3.1997
C -1.7352 -0.4689 -2.0405
O -2.9388 -0.5297 -1.9781
C -0.8380 -0.3938 -0.8589
C 0.5468 -0.3126 -0.9814
C 1.3399 -0.2555 0.1592
C 0.7689 -0.2809 1.4320
C 1.6247 -0.1558 2.6605
C 1.6948 1.2908 3.1432
O 2.2979 2.1479 2.1922
C -0.6224 -0.3598 1.5396
C -1.4206 -0.4169 0.4080
H -2.4726 -1.4680 -4.3398
H -1.2039 -0.5560 -5.2055
H -2.5588 0.2987 -4.4142
H 0.9975 -0.2979 -1.9621
H 2.4161 -0.1982 0.0631
H 2.6363 -0.5018 2.4481
H 1.2181 -0.7724 3.4644
H 2.3139 1.3537 4.0357
H 0.6907 1.6419 3.4007
H 1.7654 2.1234 1.3931
H -1.0798 -0.3843 2.5205
H -2.4963 -0.4848 0.4837

Rotational constants (GHz): 2.203, 0.352, 0.327

COCc1ccc(-c2ccc([N+](=O)[O-])cc2)cc1, C14H13NO3

31
C14H13NO3
C 2.0140 3.5453 2.8599
O 0.8205 3.2230 3.5430
C -0.2970 3.2121 2.6837
C -0.2923 2.0587 1.7100
C -0.7244 2.2269 0.3984
C -0.7570 1.1527 -0.4836
C -0.3396 -0.1144 -0.0742
C -0.3553 -1.2562 -1.0114
C 0.6778 -2.1992 -1.0006
C 0.6739 -3.2744 -1.8762
C -0.3810 -3.3994 -2.7665
N -0.3960 -4.5361 -3.6930
O -1.3631 -4.6529 -4.4316
O 0.5595 -5.2984 -3.6700
C -1.4227 -2.4860 -2.8081
C -1.4009 -1.4153 -1.9268
C 0.1032 -0.2777 1.2425
C 0.1212 0.7930 2.1239
H 2.2496 2.8062 2.0903
H 2.8093 3.5603 3.5987
H 1.9383 4.5307 2.3902
H -1.1674 3.1420 3.3360
H -0.3643 4.1569 2.1311
H -1.0301 3.2081 0.0575
H -1.0765 1.3074 -1.5054
H 1.5047 -2.0758 -0.3157
H 1.4696 -4.0024 -1.8847
H -2.2288 -2.6266 -3.5104
H -2.2176 -0.7073 -1.9322
H 0.4105 -1.2571 1.5843
H 0.4618 0.6560 3.1412

Rotational constants (GHz): 1.739, 0.141, 0.134

COCc1ccc(-c2ccncc2)cc1, C13H13NO

28
C13H13NO
C -1.3214 3.4984 2.2106
O -0.5853 4.0133 1.1209
C 0.6519 3.3550 0.9589
C 0.5076 1.9303 0.4834
C -0.4062 1.6207 -0.5235
C -0.5410 0.3174 -0.9773
C 0.2448 -0.7098 -0.4453
C 0.1041 -2.0960 -0.9339
C -1.1405 -2.6287 -1.2692
C -1.2195 -3.9375 -1.7261
N -0.1636 -4.7416 -1.8741
C 1.0257 -4.2263 -1.5527
C 1.2099 -2.9324 -1.0837
C 1.1602 -0.3965 0.5593
C 1.2820 0.9088 1.0227
H -2.2509 4.0575 2.2603
H -1.5460 2.4372 2.0787
H -0.7704 3.6287 3.1471
H 1.2205 3.3727 1.8961
H 1.1995 3.9408 0.2210
H -1.0156 2.4099 -0.9426
H -1.2433 0.0949 -1.7693
H -2.0413 -2.0420 -1.1568
H -2.1801 -4.3652 -1.9827
H 1.8768 -4.8822 -1.6829
H 2.2063 -2.5761 -0.8631
H 1.7560 -1.1821 1.0042
H 1.9799 1.1307 1.8200

Rotational constants (GHz): 2.093, 0.252, 0.237